Calculated deprotonation enthalpies of C=CCC1CCC(C2CCC2)C1=O (isolated molecules, 298.15 K, ±0.6 kcal/mol)

| ion formed | atom | deprotonation enthalpy (kcal/mol) |
| --- | --- | --- |
| C=CCC1CC[C-](C2CCC2)C1=O | C | 359.4 |
| C=CC[C-]1CCC(C2CCC2)C1=O | C | 360.6 |